Calculated geometry and vibrations (isolated molecules, Å, at the energy minimum):

Fc1ccc(CC(=S)OCc2ccncc2)cc1, C14H12FNOS

30
C14H12FNOS
C 1.184 -0.756 0.683
C 0.012 0.434 -2.961
O -1.390 0.039 1.586
H -2.701 2.186 -0.444
H 2.649 -1.207 -0.819
C -0.716 1.103 -1.986
H 0.790 0.924 -3.527
C -0.276 -0.898 -3.200
C -0.377 -0.163 2.579
H -3.329 0.630 0.138
H 2.017 0.599 3.659
C -1.262 -1.577 -2.507
C 2.111 0.172 2.670
H -0.647 -1.111 3.041
C -1.509 1.254 1.043
H -2.747 -1.406 -0.974
C -2.430 1.177 -0.148
C 3.363 0.050 2.080
C 2.477 -0.822 0.178
H -1.456 -2.615 -2.731
C 0.991 -0.242 1.960
H 0.349 -1.084 0.079
C -1.980 -0.889 -1.534
N 3.563 -0.433 0.852
F 0.425 -1.556 -4.138
S -0.729 2.598 1.526
H -0.495 2.141 -1.771
C -1.716 0.451 -1.264
H 4.249 0.367 2.616
H -0.421 0.634 3.318

Frequencies (harmonic, cm-1): 20, 30, 38, 50, 58, 79, 154, 179, 233, 246, 313, 347, 365, 382, 386, 420, 428, 461, 482, 518, 548, 627, 642, 645, 676, 711, 739, 758, 790, 808, 832, 839, 852, 867, 890, 925, 958, 979, 980, 1006, 1008, 1026, 1036, 1048, 1090, 1110, 1111, 1144, 1177, 1217, 1230, 1239, 1248, 1258, 1266, 1275, 1304, 1321, 1338, 1345, 1366, 1413, 1446, 1449, 1480, 1487, 1532, 1551, 1613, 1644, 1649, 1657, 3067, 3072, 3129, 3143, 3171, 3173, 3184, 3185, 3191, 3198, 3216, 3216
Zero-point energy: 6.279 eV
Entropy at 298.15 K (vibrations below 60 cm^-1 counted as 60): 527.4 J/(mol K)
Rotational constants (GHz): 0.494, 0.322, 0.232

Fc1ccc(COC(=S)CC(F)(F)F)cc1, C10H8F4OS

24
C10H8F4OS
S -0.173 2.665 0.363
O -1.222 0.407 1.260
H -2.664 -0.476 0.200
H -2.264 1.167 -0.363
H 0.227 0.124 -4.203
C 1.415 0.433 2.790
H 1.298 -2.926 -1.417
H -1.309 1.131 -2.516
C -0.425 1.460 1.423
C -0.901 -0.354 -1.026
F 1.976 0.425 4.005
C 0.237 1.382 2.775
F 1.062 -0.825 2.508
H -0.256 -1.945 0.265
C -1.857 0.217 -0.022
H -0.474 1.020 3.516
F 2.356 0.788 1.916
C 0.712 -2.047 -1.641
F 1.656 -1.980 -3.787
C -0.757 0.231 -2.280
C -0.161 -1.495 -0.714
C 0.820 -1.447 -2.884
C 0.101 -0.317 -3.226
H 0.607 2.361 3.059

Frequencies (harmonic, cm-1): 12, 20, 36, 51, 73, 110, 145, 219, 256, 287, 314, 339, 378, 407, 420, 425, 485, 516, 541, 546, 570, 623, 645, 688, 715, 779, 800, 830, 846, 858, 863, 920, 955, 978, 1013, 1023, 1036, 1106, 1116, 1177, 1181, 1233, 1243, 1264, 1269, 1295, 1304, 1322, 1333, 1350, 1385, 1418, 1454, 1468, 1495, 1556, 1647, 1662, 3078, 3092, 3138, 3168, 3189, 3192, 3219, 3219
Zero-point energy: 4.544 eV
Entropy at 298.15 K (vibrations below 60 cm^-1 counted as 60): 508.6 J/(mol K)
Rotational constants (GHz): 0.726, 0.289, 0.248

Fc1ccc(COC(=S)C[SiH3])cc1, C9H11FOSSi

24
C9H11FOSSi
H -1.877 2.714 1.566
C 1.498 -2.810 -0.728
C 1.655 -0.588 -1.568
H 2.116 1.694 0.677
H -3.323 -0.286 0.081
H 1.072 -3.052 1.352
H 0.993 -0.592 1.750
H 1.488 1.951 -0.971
H -4.052 0.785 2.120
F 1.542 -4.135 -0.938
C 1.235 -2.347 0.550
H 1.904 -2.365 -2.776
H -2.919 2.683 0.120
C -2.160 2.143 0.681
C 1.196 -0.976 0.759
C 1.362 1.392 -0.046
S -1.016 1.793 -1.808
C -0.966 1.916 -0.180
O 0.124 1.781 0.581
Si -2.895 0.500 1.250
H 1.790 0.098 -2.393
C 1.712 -1.958 -1.795
C 1.404 -0.086 -0.295
H -1.882 -0.254 2.014

Frequencies (harmonic, cm-1): 17, 31, 41, 56, 113, 118, 153, 224, 265, 336, 352, 389, 420, 424, 484, 514, 527, 568, 599, 624, 645, 714, 754, 778, 779, 829, 840, 855, 864, 933, 954, 961, 966, 976, 1004, 1013, 1036, 1107, 1116, 1169, 1177, 1236, 1248, 1268, 1269, 1316, 1321, 1347, 1412, 1450, 1452, 1493, 1555, 1646, 1661, 2257, 2264, 2278, 3062, 3079, 3138, 3140, 3186, 3194, 3217, 3219
Zero-point energy: 4.800 eV
Entropy at 298.15 K (vibrations below 60 cm^-1 counted as 60): 487.6 J/(mol K)
Rotational constants (GHz): 0.951, 0.362, 0.318

N#CCC(=S)OCCl, C4H4ClNOS

12
C4H4ClNOS
N -2.031 2.050 1.411
H -2.035 -0.364 -0.604
C 1.624 -0.921 0.744
C -1.428 0.542 -0.643
C 0.029 0.138 -0.643
S 1.027 0.344 -1.898
H -1.652 1.074 -1.562
O 0.321 -0.428 0.538
C -1.766 1.378 0.510
H 2.357 -0.278 0.268
H 1.750 -0.990 1.816
Cl 1.803 -2.545 0.064

Frequencies (harmonic, cm-1): 30, 77, 84, 134, 291, 315, 348, 369, 466, 534, 630, 766, 778, 923, 947, 1006, 1066, 1184, 1225, 1269, 1300, 1363, 1395, 1460, 1487, 2305, 3066, 3114, 3150, 3205
Zero-point energy: 2.126 eV
Entropy at 298.15 K (vibrations below 60 cm^-1 counted as 60): 392.3 J/(mol K)
Rotational constants (GHz): 2.327, 0.843, 0.676

N#CCC(=S)OCOC(F)(F)F, C5H4F3NO2S

16
C5H4F3NO2S
S -0.573 -1.583 -1.927
C -1.304 -1.879 0.723
H -0.112 2.101 -0.376
N -3.278 -0.698 1.974
C 0.055 1.138 -0.846
C -2.402 -1.218 1.429
O -0.490 0.188 0.047
C -0.776 -1.039 -0.418
F 2.099 0.743 1.052
O 1.426 0.909 -1.070
H -0.417 1.054 -1.818
F 2.121 2.667 0.109
C 2.271 1.360 -0.116
F 3.500 1.141 -0.533
H -1.634 -2.840 0.341
H -0.487 -2.044 1.428

Frequencies (harmonic, cm-1): 15, 25, 51, 64, 108, 152, 192, 305, 340, 348, 361, 436, 449, 520, 549, 607, 622, 653, 706, 783, 863, 925, 948, 1054, 1105, 1147, 1198, 1213, 1218, 1265, 1280, 1325, 1349, 1381, 1460, 1468, 1513, 2304, 3064, 3119, 3152, 3194
Zero-point energy: 2.655 eV
Entropy at 298.15 K (vibrations below 60 cm^-1 counted as 60): 458.3 J/(mol K)
Rotational constants (GHz): 1.320, 0.458, 0.387

N#CCCC(=S)OCBr, C5H6BrNOS

15
C5H6BrNOS
C -0.692 1.840 1.833
O 1.053 -0.561 -1.027
H -1.931 0.181 1.612
H 0.534 0.239 -2.857
H 1.107 -0.122 1.321
Br 0.353 -2.219 -3.138
H 2.149 -0.569 -2.699
C 1.102 -0.578 -2.428
H -0.037 -1.448 1.255
S -1.432 0.334 -1.165
N -0.486 2.976 1.768
C 0.081 -0.380 1.062
H -0.797 0.099 2.963
C -0.093 -0.188 -0.421
C -0.909 0.396 1.921

Frequencies (harmonic, cm-1): 23, 45, 75, 83, 197, 234, 289, 301, 363, 422, 506, 569, 587, 658, 689, 831, 922, 948, 995, 1019, 1093, 1165, 1214, 1257, 1269, 1313, 1347, 1376, 1395, 1466, 1469, 1479, 2301, 3052, 3076, 3106, 3121, 3128, 3215
Zero-point energy: 2.889 eV
Entropy at 298.15 K (vibrations below 60 cm^-1 counted as 60): 426.2 J/(mol K)
Rotational constants (GHz): 2.773, 0.386, 0.377